Calculated bond dissociation enthalpies of COCNC(=O)OCC(=O)OC (gas phase, 298.15 K, machine-learned potential, ±0.5 kcal/mol):

bond: radicals formed, bond dissociation enthalpy (kcal/mol)
C-O: COCNC([O])=O + [CH2]C(=O)OC, 83.5
C-O: C[O] + [CH2]NC(=O)OCC(=O)OC, 83.7
C-O: [CH3] + COC(=O)COC(=O)NC[O], 85.0
C-O: COCNC(=O)OCC([O])=O + [CH3], 89.0
C-C: [CH2]OC(=O)NCOC + CO[C]=O, 91.0
C-H: COCNC(=O)O[CH]C(=O)OC + [H], 92.7
C-H: CO[CH]NC(=O)OCC(=O)OC + [H], 95.8
C-H: [CH2]OCNC(=O)OCC(=O)OC + [H], 96.8
C-N: [CH2]OC + COC(=O)COC([NH])=O, 97.3
C-H: [CH2]OC(=O)COC(=O)NCOC + [H], 99.1
C-O: COCNC(=O)OC[C]=O + C[O], 99.9
C-O: COCN[C]=O + COC(=O)C[O], 101.6
C-N: COC[NH] + COC(=O)CO[C]=O, 104.4
N-H: COC[N]C(=O)OCC(=O)OC + [H], 109.0